**Computed bond dissociation enthalpy by substituent (isolated molecules, 298.15 K, from a machine-learned potential, ±2 kJ/mol)**

{"substituent": "acetyl", "molecule": "CC(=O)C(N)C(=O)NCC(C)C", "product": "CC(=O)[C](N)C(=O)NCC(C)C + [H]", "bond_dissociation_enthalpy_kj_per_mol": 303.7}
{"substituent": "carbamoyl", "molecule": "CC(C)CNC(=O)C(N)C(N)=O", "product": "CC(C)CNC(=O)[C](N)C(N)=O + [H]", "bond_dissociation_enthalpy_kj_per_mol": 334.9}
{"substituent": "cyclopropyl", "molecule": "CC(C)CNC(=O)C(N)C1CC1", "product": "CC(C)CNC(=O)[C](N)C1CC1 + [H]", "bond_dissociation_enthalpy_kj_per_mol": 341.8}
{"substituent": "dimethylamino", "molecule": "CC(C)CNC(=O)C(N)N(C)C", "product": "CC(C)CNC(=O)[C](N)N(C)C + [H]", "bond_dissociation_enthalpy_kj_per_mol": 351.2}
{"substituent": "hydroxymethyl", "molecule": "CC(C)CNC(=O)C(N)CO", "product": "CC(C)CNC(=O)[C](N)CO + [H]", "bond_dissociation_enthalpy_kj_per_mol": 355.8}
{"substituent": "chloro", "molecule": "CC(C)CNC(=O)C(N)Cl", "product": "CC(C)CNC(=O)[C](N)Cl + [H]", "bond_dissociation_enthalpy_kj_per_mol": 356.4}
{"substituent": "hydroxy", "molecule": "CC(C)CNC(=O)C(N)O", "product": "CC(C)CNC(=O)[C](N)O + [H]", "bond_dissociation_enthalpy_kj_per_mol": 358.4}
{"substituent": "ethyl", "molecule": "CCC(N)C(=O)NCC(C)C", "product": "CC[C](N)C(=O)NCC(C)C + [H]", "bond_dissociation_enthalpy_kj_per_mol": 360.2}
{"substituent": "methyl", "molecule": "CC(C)CNC(=O)C(C)N", "product": "C[C](N)C(=O)NCC(C)C + [H]", "bond_dissociation_enthalpy_kj_per_mol": 360.4}
{"substituent": "isopropyl", "molecule": "CC(C)CNC(=O)C(N)C(C)C", "product": "CC(C)CNC(=O)[C](N)C(C)C + [H]", "bond_dissociation_enthalpy_kj_per_mol": 362.8}
{"substituent": "acetoxy", "molecule": "CC(=O)OC(N)C(=O)NCC(C)C", "product": "CC(=O)O[C](N)C(=O)NCC(C)C + [H]", "bond_dissociation_enthalpy_kj_per_mol": 364.5}
{"substituent": "fluoro", "molecule": "CC(C)CNC(=O)C(N)F", "product": "CC(C)CNC(=O)[C](N)F + [H]", "bond_dissociation_enthalpy_kj_per_mol": 370.1}

{"substituent": "aminomethyl", "molecule": "CC(CC#N)CCN", "product": "[CH3] + N#CC[CH]CCN", "bond_dissociation_enthalpy_kj_per_mol": 372.0}
{"substituent": "methylsulfonyl", "molecule": "CC(CC#N)CS(C)(=O)=O", "product": "[CH3] + CS(=O)(=O)C[CH]CC#N", "bond_dissociation_enthalpy_kj_per_mol": 373.0}
{"substituent": "hydroxymethyl", "molecule": "CC(CC#N)CCO", "product": "[CH3] + N#CC[CH]CCO", "bond_dissociation_enthalpy_kj_per_mol": 373.4}
{"substituent": "benzyl", "molecule": "CC(CC#N)CCc1ccccc1", "product": "[CH3] + N#CC[CH]CCc1ccccc1", "bond_dissociation_enthalpy_kj_per_mol": 373.5}
{"substituent": "cyclopropyl", "molecule": "CC(CC#N)CC1CC1", "product": "[CH3] + N#CC[CH]CC1CC1", "bond_dissociation_enthalpy_kj_per_mol": 376.4}
{"substituent": "ethyl", "molecule": "CCCC(C)CC#N", "product": "CCC[CH]CC#N + [CH3]", "bond_dissociation_enthalpy_kj_per_mol": 376.7}
{"substituent": "acetyl", "molecule": "CC(=O)CC(C)CC#N", "product": "CC(=O)C[CH]CC#N + [CH3]", "bond_dissociation_enthalpy_kj_per_mol": 378.8}
{"substituent": "carboxy", "molecule": "CC(CC#N)CC(=O)O", "product": "[CH3] + N#CC[CH]CC(=O)O", "bond_dissociation_enthalpy_kj_per_mol": 381.1}
{"substituent": "carbamoyl", "molecule": "CC(CC#N)CC(N)=O", "product": "[CH3] + N#CC[CH]CC(N)=O", "bond_dissociation_enthalpy_kj_per_mol": 381.5}
{"substituent": "methoxy", "molecule": "COCC(C)CC#N", "product": "COC[CH]CC#N + [CH3]", "bond_dissociation_enthalpy_kj_per_mol": 384.6}
{"substituent": "ethynyl", "molecule": "C#CCC(C)CC#N", "product": "C#CC[CH]CC#N + [CH3]", "bond_dissociation_enthalpy_kj_per_mol": 385.1}
{"substituent": "cyano", "molecule": "CC(CC#N)CC#N", "product": "[CH3] + N#CC[CH]CC#N", "bond_dissociation_enthalpy_kj_per_mol": 387.1}

{"substituent": "carboxy", "molecule": "CN(C)CNS(=O)(=O)CC(=O)O", "product": "CN(C)[CH]NS(=O)(=O)CC(=O)O + [H]", "bond_dissociation_enthalpy_kj_per_mol": 382.0}
{"substituent": "bromo", "molecule": "CN(C)CNS(=O)(=O)CBr", "product": "CN(C)[CH]NS(=O)(=O)CBr + [H]", "bond_dissociation_enthalpy_kj_per_mol": 382.0}
{"substituent": "ethynyl", "molecule": "C#CCS(=O)(=O)NCN(C)C", "product": "C#CCS(=O)(=O)N[CH]N(C)C + [H]", "bond_dissociation_enthalpy_kj_per_mol": 382.2}
{"substituent": "dimethylamino", "molecule": "CN(C)CNS(=O)(=O)CN(C)C", "product": "CN(C)[CH]NS(=O)(=O)CN(C)C + [H]", "bond_dissociation_enthalpy_kj_per_mol": 385.4}
{"substituent": "carbamoyl", "molecule": "CN(C)CNS(=O)(=O)CC(N)=O", "product": "CN(C)[CH]NS(=O)(=O)CC(N)=O + [H]", "bond_dissociation_enthalpy_kj_per_mol": 386.1}
{"substituent": "benzyl", "molecule": "CN(C)CNS(=O)(=O)CCc1ccccc1", "product": "CN(C)[CH]NS(=O)(=O)CCc1ccccc1 + [H]", "bond_dissociation_enthalpy_kj_per_mol": 386.3}
{"substituent": "methylthio", "molecule": "CSCS(=O)(=O)NCN(C)C", "product": "CSCS(=O)(=O)N[CH]N(C)C + [H]", "bond_dissociation_enthalpy_kj_per_mol": 387.6}
{"substituent": "cyano", "molecule": "CN(C)CNS(=O)(=O)CC#N", "product": "CN(C)[CH]NS(=O)(=O)CC#N + [H]", "bond_dissociation_enthalpy_kj_per_mol": 388.0}
{"substituent": "isopropyl", "molecule": "CC(C)CS(=O)(=O)NCN(C)C", "product": "CC(C)CS(=O)(=O)N[CH]N(C)C + [H]", "bond_dissociation_enthalpy_kj_per_mol": 388.5}
{"substituent": "methylsulfonyl", "molecule": "CN(C)CNS(=O)(=O)CS(C)(=O)=O", "product": "CN(C)[CH]NS(=O)(=O)CS(C)(=O)=O + [H]", "bond_dissociation_enthalpy_kj_per_mol": 390.1}
{"substituent": "fluoro", "molecule": "CN(C)CNS(=O)(=O)CF", "product": "CN(C)[CH]NS(=O)(=O)CF + [H]", "bond_dissociation_enthalpy_kj_per_mol": 391.8}
{"substituent": "hydroxy", "molecule": "CN(C)CNS(=O)(=O)CO", "product": "CN(C)[CH]NS(=O)(=O)CO + [H]", "bond_dissociation_enthalpy_kj_per_mol": 392.8}